Electron affinities of radicals (computed, isolated molecules, 298.15 K, ±0.5 kcal/mol)

radical: anion | electron affinity (kcal/mol)
[CH2]S(=O)(=O)CO[SiH2]CC(=O)O: [CH2-]S(=O)(=O)CO[SiH2]CC(=O)O | 71.1
CS(=O)(=O)[CH]O[SiH2]CC(=O)O: CS(=O)(=O)[CH-]O[SiH2]CC(=O)O | 62.2
CS(=O)(=O)CO[SiH2][CH]C(=O)O: CS(=O)(=O)CO[SiH2][CH-]C(=O)O | 73.3
CS(=O)(=O)[CH]O[SiH2]Cl: CS(=O)(=O)[CH-]O[SiH2]Cl | 51.9
[CH2]S(=O)(=O)[SiH2]OCS: [CH2-]S(=O)(=O)[SiH2]OCS | 62.4
[CH2]S(=O)CO[SiH2]CCO: [CH2-]S(=O)CO[SiH2]CCO | 53.9
CS(=O)[CH]O[SiH2]CCO: CS(=O)[CH-]O[SiH2]CCO | 42.4
CS(=O)[CH]O[SiH2]c1ccccc1: CS(=O)[CH-]O[SiH2]c1ccccc1 | 37.6